Enthalpies of homolysis, computed (gas phase, 298.15 K, some bonds left out, from a machine-learned potential, ±0.5 kcal/mol)

**O=C(O)C1C=CNC=C1**

bond	radicals formed	enthalpy of homolysis (kcal/mol)
C-O	O=[C]C1C=CNC=C1 + hydroxyl radical, [OH]	107.7
C-C	O=[C]O + [CH]1C=CNC=C1	63.4
C-H	O=C(O)[C]1C=CNC=C1 + hydrogen atom, [H]	61.5
C-H	O=C(O)C1[C]=CNC=C1 + hydrogen atom, [H]	114.4
C-H	O=C(O)C1C=[C]NC=C1 + hydrogen atom, [H]	112.3
N-H	O=C(O)C1C=C[N]C=C1 + hydrogen atom, [H]	82.7

**FCNCBr**

bond	radicals formed	enthalpy of homolysis (kcal/mol)
C-F	fluorine atom, [F] + [CH2]NCBr	109.5
C-N	[CH2]F + [NH]CBr	92.6
C-N	[NH]CF + [CH2]Br	86.7
C-Br	[CH2]NCF + bromine atom, [Br]	66.0
C-H	F[CH]NCBr + hydrogen atom, [H]	97.9
N-H	FC[N]CBr + hydrogen atom, [H]	100.9
C-H	FCN[CH]Br + hydrogen atom, [H]	95.9

**O=C1CC(O)CCN1F**

bond	radicals formed	enthalpy of homolysis (kcal/mol)
C-O	O=C1C[CH]CCN1F + hydroxyl radical, [OH]	96.0
F-N	O=C1CC(O)CC[N]1 + fluorine atom, [F]	71.7
C-H	O=C1[CH]C(O)CCN1F + hydrogen atom, [H]	96.8
C-H	O=C1C[C](O)CCN1F + hydrogen atom, [H]	95.3
O-H	[O]C1CCN(F)C(=O)C1 + hydrogen atom, [H]	107.9
C-H	O=C1CC(O)[CH]CN1F + hydrogen atom, [H]	102.3
C-H	O=C1CC(O)C[CH]N1F + hydrogen atom, [H]	95.7

**COC(=O)CC(=O)O**

bond	radicals formed	enthalpy of homolysis (kcal/mol)
C-O	methyl radical, [CH3] + [O]C(=O)CC(=O)O	89.9
C-O	methoxy radical, C[O] + O=[C]CC(=O)O	101.2
C-C	CO[C]=O + [CH2]C(=O)O	87.7
C-C	[CH2]C(=O)OC + O=[C]O	86.8
C-O	COC(=O)C[C]=O + hydroxyl radical, [OH]	109.7
C-H	[CH2]OC(=O)CC(=O)O + hydrogen atom, [H]	100.6
C-H	COC(=O)[CH]C(=O)O + hydrogen atom, [H]	93.1
O-H	COC(=O)CC([O])=O + hydrogen atom, [H]	111.2